Calculated geometry and vibrations (gas phase, Å, at the energy minimum)

**C=CCC/N=C(\CBr)OC, C7H12BrNO**

Harmonic vibrations (cm^-1): 39, 43, 54, 95, 108, 155, 191, 212, 256, 298, 361, 420, 458, 476, 541, 643, 665, 741, 808, 865, 887, 927, 940, 1000, 1020, 1032, 1055, 1107, 1157, 1168, 1186, 1224, 1238, 1257, 1275, 1322, 1337, 1356, 1382, 1455, 1471, 1484, 1486, 1490, 1508, 1530, 1693, 1733, 3016, 3041, 3056, 3085, 3096, 3130, 3134, 3135, 3145, 3170, 3208, 3234
Zero-point energy: 115.2 kcal/mol
Entropy at 298.15 K (vibrations below 60 cm^-1 counted as 60): 460.8 J/(mol K)
Rotational constants (GHz): 1.138, 0.559, 0.449

22
C7H12BrNO
H 2.2075 1.2387 1.1098
H 1.0545 -2.9071 1.4035
C -0.5698 -1.5460 -1.3688
O -0.0678 1.8597 1.4617
H -1.9342 2.5539 0.8880
N -0.6940 0.6913 -0.3914
H -1.5013 2.6528 2.6217
H 2.0169 0.1681 -0.3032
H -1.0276 0.2925 -2.3783
C 0.4691 -2.1397 -0.4714
H -0.7171 -2.3995 1.2482
C -1.4566 2.0470 1.7234
C 1.7058 1.0943 0.1612
H -0.5447 -2.0428 -2.3408
C 0.2198 1.1678 0.3418
H 0.6663 0.1386 -1.9445
H 1.4639 -2.2521 -0.8930
Br 2.3122 2.5302 -1.0067
C -0.3536 -0.0453 -1.5917
H -1.9475 1.0887 1.8776
H -1.5624 -1.6916 -0.9418
C 0.2604 -2.4992 0.7946

**CP(C)[C@@H]1CCO[C@H]1C(=O)Nc1cccc2[nH]ncc12, C14H18N3O2P**

Harmonic vibrations (cm^-1): 16, 33, 38, 49, 73, 95, 132, 147, 182, 192, 195, 211, 224, 230, 233, 270, 277, 290, 314, 351, 426, 448, 491, 499, 544, 562, 582, 614, 632, 669, 677, 689, 693, 705, 731, 751, 793, 805, 829, 849, 859, 862, 875, 895, 902, 924, 948, 953, 964, 965, 969, 984, 996, 1057, 1073, 1099, 1115, 1120, 1127, 1184, 1205, 1220, 1230, 1244, 1263, 1278, 1286, 1312, 1317, 1322, 1332, 1336, 1349, 1355, 1390, 1406, 1423, 1447, 1457, 1464, 1475, 1478, 1493, 1500, 1524, 1550, 1576, 1640, 1673, 1750, 3003, 3023, 3032, 3045, 3047, 3052, 3111, 3119, 3120, 3126, 3129, 3134, 3190, 3209, 3239, 3252, 3581, 3693
Zero-point energy: 194.2 kcal/mol
Entropy at 298.15 K (vibrations below 60 cm^-1 counted as 60): 589.4 J/(mol K)
Rotational constants (GHz): 0.757, 0.147, 0.128

38
C14H18N3O2P
C -0.1901 -2.3730 2.2078
H 0.0803 4.7287 -2.1221
H 1.3987 -1.9718 -0.4744
H 1.9320 -2.8580 4.2599
H -1.1297 -0.4870 -1.1629
C 0.6134 -0.0055 -0.3317
P 2.6082 -2.3697 1.9694
H -2.0348 -2.9113 1.1306
C 3.7578 -1.0161 1.5134
H 0.9917 -0.5481 2.0762
C -1.7334 3.9289 -2.8876
C -2.0785 1.5558 -2.3402
H 3.5016 -0.0777 2.0052
H 0.0606 -3.4351 2.2329
O -0.5866 -2.1281 -0.0687
N -0.4997 0.2931 -1.0511
C 2.6511 -2.1836 3.7968
H 2.4335 -1.1589 4.1039
H -4.2796 3.0859 -4.0570
H -3.2061 -0.4121 -2.3644
C 0.9828 -1.5527 1.6471
H -0.4750 -2.0562 3.2089
H 3.6431 -2.4547 4.1570
C -0.5441 3.8496 -2.1964
C -2.4921 2.7517 -2.9457
C 0.6546 -1.4598 0.1408
O 1.5243 0.7606 -0.0765
C -0.8541 1.5115 -1.6390
H -1.7664 -1.1644 1.3446
H -2.0585 4.8458 -3.3565
N -4.0734 1.1907 -3.3473
H 3.7328 -0.8520 0.4377
H 0.8445 2.6528 -1.0469
C -3.1165 0.6272 -2.6341
N -3.6882 2.4726 -3.5301
C -1.2792 -2.1321 1.1808
C -0.0940 2.6643 -1.5742
H 4.7690 -1.3115 1.7936

**CC(C)N(O)[C@@H]1CCCN1P(C)C, C9H21N2OP**

Harmonic vibrations (cm^-1): 26, 45, 54, 93, 113, 145, 174, 202, 217, 219, 231, 233, 248, 256, 271, 294, 327, 356, 368, 411, 456, 486, 513, 564, 675, 692, 709, 764, 820, 846, 861, 867, 888, 907, 919, 937, 952, 958, 967, 986, 1008, 1025, 1073, 1106, 1135, 1165, 1180, 1192, 1210, 1214, 1236, 1278, 1310, 1318, 1325, 1338, 1346, 1356, 1371, 1381, 1387, 1404, 1418, 1419, 1462, 1467, 1476, 1480, 1484, 1490, 1499, 1502, 1509, 1526, 1533, 2975, 2982, 3024, 3025, 3040, 3043, 3051, 3065, 3076, 3079, 3110, 3111, 3114, 3118, 3118, 3122, 3124, 3124, 3134, 3148, 3820
Zero-point energy: 188.8 kcal/mol
Entropy at 298.15 K (vibrations below 60 cm^-1 counted as 60): 527.6 J/(mol K)
Rotational constants (GHz): 1.028, 0.465, 0.412

34
C9H21N2OP
H 1.2977 1.5593 -0.9793
H -1.4076 0.5528 -2.6938
C -0.6234 -0.0984 -0.0960
C -1.8184 0.8394 0.1373
C -1.2989 1.8982 1.1070
N 0.1361 0.1094 -1.3335
H 3.2683 0.3324 1.1621
H -1.5403 -1.8469 -3.5251
O 0.4373 1.5184 -1.4047
C 0.7428 -1.5785 3.1761
H -0.4328 -2.3039 -2.2279
H 0.8129 0.9316 -3.7711
C -0.5986 -0.1799 -2.5700
H -2.0397 -1.6617 -1.8501
P 1.3353 -1.0937 1.5019
H 0.6783 -0.7388 3.8693
H -2.6287 0.2721 0.5981
H 0.4455 1.7306 2.4189
H 1.1437 -0.8034 -3.6630
H -0.2360 -2.0516 3.0963
H -0.9384 -1.1405 -0.1361
H -2.0897 2.3602 1.6952
H 1.4362 -2.3135 3.5862
H -2.1883 1.2629 -0.7939
H -0.7673 2.6716 0.5580
N 0.2537 0.1369 1.0470
C -0.3294 1.1060 1.9728
H 2.5336 0.6690 2.7458
H -0.1812 -0.2132 -4.6799
C -1.1922 -1.5815 -2.5281
C 0.3566 -0.0536 -3.7456
H 3.5111 -0.7874 2.5043
C 2.7926 -0.1154 2.0334
H -0.8707 0.6111 2.7882

**CC(=O)OC[C@@H](CCl)CC=O, C7H11ClO3**

Harmonic vibrations (cm^-1): 44, 52, 71, 81, 99, 117, 148, 174, 210, 266, 304, 335, 399, 446, 564, 615, 657, 682, 745, 774, 834, 875, 917, 938, 990, 998, 1047, 1073, 1082, 1142, 1151, 1205, 1226, 1272, 1277, 1315, 1343, 1392, 1400, 1404, 1419, 1428, 1467, 1480, 1488, 1490, 1504, 1781, 1792, 2958, 3023, 3066, 3068, 3087, 3089, 3105, 3141, 3149, 3166, 3182
Zero-point energy: 110.9 kcal/mol
Entropy at 298.15 K (vibrations below 60 cm^-1 counted as 60): 472.4 J/(mol K)
Rotational constants (GHz): 1.079, 0.687, 0.473

22
C7H11ClO3
C -1.7975 -0.5030 -0.3109
O 1.4494 -1.9209 1.9509
H -3.2915 -0.1750 -1.7909
C 1.6541 1.3800 -0.7817
H -0.0951 0.7906 1.3128
C 0.8914 0.3247 1.3267
Cl 2.4508 1.1657 -2.3670
H -2.9359 1.2275 -0.7966
C 0.8283 -0.9138 2.1855
C 0.4853 -0.8515 -0.8726
H 0.3134 -1.7830 -0.3417
H -3.8748 -0.1194 -0.1071
O -1.6894 -1.1903 0.6736
H 2.3628 -0.4787 0.0024
H 0.9065 -1.0513 -1.8534
H 0.1933 -0.8401 3.0833
H 0.7194 1.9011 -0.9721
H 2.3093 2.0164 -0.1937
H 1.5508 1.0277 1.8478
O -0.7788 -0.2084 -1.1379
C 1.4137 0.0545 -0.0805
C -3.0655 0.1471 -0.7769